Computed electron affinities of radicals (isolated molecules, 298.15 K, machine-learned potential, ±2 kJ/mol):

radical                             anion                                electron affinity (kJ/mol)
CN(C)c1ccc2cc([NH])oc2c1            CN(C)c1ccc2cc([NH-])oc2c1            157.6
CN(C)c1ccc2cc([O])oc2c1             CN(C)c1ccc2cc([O-])oc2c1             198.0
CN(C)c1cc2ccc([S])cc2o1             CN(C)c1cc2ccc([S-])cc2o1             205.8
[CH2]S(=O)(=O)c1ccc2cc(N(C)C)oc2c1  [CH2-]S(=O)(=O)c1ccc2cc(N(C)C)oc2c1  214.5
[CH2]S(=O)(=O)c1cc2ccc(N(C)C)cc2o1  [CH2-]S(=O)(=O)c1cc2ccc(N(C)C)cc2o1  243.9
CN(C)c1ccc2cc(C([O])=O)oc2c1        CN(C)c1ccc2cc(C(=O)[O-])oc2c1        360.0